Computed bonds broken and formed (isolated molecules, 298.15 K, bond dissociation enthalpies in kcal/mol, from a machine-learned potential, ±0.6 kcal/mol):

Sc1ccc2nc(C3CC3)[nH]c2c1 + chlorine, ClCl -> Sc1ccc2nc(C3CC3Cl)[nH]c2c1 + hydrogen chloride, Cl; broken C-H in Sc1ccc2nc(C3CC3)[nH]c2c1 109.0, Cl-Cl in chlorine, ClCl 57.8; formed C-Cl in Sc1ccc2nc(C3CC3Cl)[nH]c2c1 91.8, H-Cl in hydrogen chloride, Cl 103.0; ΔH 166.8 - 194.8 = -28.0 kcal/mol

O=C(O)CCCCCBr + hydrogen sulfide, S -> O=C(O)CCCCCS + hydrogen bromide, Br; broken C-Br in O=C(O)CCCCCBr 71.6, S-H in hydrogen sulfide, S 90.9; formed C-S in O=C(O)CCCCCS 74.5, Br-H in hydrogen bromide, Br 87.2; ΔH 162.5 - 161.7 = 0.8 kcal/mol

NC(C[N+](=O)[O-])CC(F)(F)F + hydrogen peroxide, OO -> NC(O)C[N+](=O)[O-] + OCC(F)(F)F; broken C-C in NC(C[N+](=O)[O-])CC(F)(F)F 81.2, O-O in hydrogen peroxide, OO 50.1; formed C-O in NC(O)C[N+](=O)[O-] 91.4, C-O in OCC(F)(F)F 95.1; ΔH 131.3 - 186.5 = -55.2 kcal/mol